## Enthalpies of isomers, calculated (isolated molecules, 298.15 K, machine-learned potential, ±1.2 kJ/mol)

### C14H14O3

isomer	relative enthalpy (kJ/mol)
C=C/C=C(\Cc1ccccc1)C(=O)OC(C)=O	0.0
C=C/C=C(/Cc1ccccc1)C(=O)OC(C)=O	3.2

### C13H24N3O2P

isomer	relative enthalpy (kJ/mol)
CN1CC[C@H](OCP(C)C)[C@@H]2NCO[C@H]2C[C@@H]1C#N	0.0
CN1CC[C@H](OCP(C)C)[C@H]2NCO[C@H]2C[C@H]1C#N	4.6
CN1CC[C@H](OCP(C)C)[C@H]2NCO[C@@H]2C[C@@H]1C#N	9.7
CN1CC[C@H](OCP(C)C)[C@H]2NCO[C@H]2C[C@@H]1C#N	23.6

### C10H16N4O4S3

isomer	relative enthalpy (kJ/mol)
C=C[C@]1(OCNO)SCC[C@@]1(O)Nc1nc(S)c(NO)s1	0.0
C=C[C@]1(OCNO)SCC[C@]1(O)Nc1nc(S)c(NO)s1	8.4